## Bonds broken and formed (computed, gas phase, 298.15 K, bond dissociation enthalpies in kJ/mol, ±3 kJ/mol)

FC(F)(F)OCSCCc1ccccc1 + [H][H] (hydrogen) → SCCc1ccccc1 + COC(F)(F)F
Broken: S-C in FC(F)(F)OCSCCc1ccccc1 311.2, H-H in [H][H] (hydrogen) 435.4
Formed: S-H in SCCc1ccccc1 366.6, C-H in COC(F)(F)F 421.7
ΔH = 746.6 - 788.3 = -41.7 kJ/mol